# Reaction thermochemistry, calculated (isolated molecules, 298.15 K, machine-learned potential, ±0.03 eV)

reaction	type	reaction enthalpy (eV)	ΔG (eV)	log10 K
C=Cc1ncccc1F + hydrogen bromide (Br) = Fc1cccnc1CCBr	addition of hydrogen bromide to the C=C bond	-0.672	-0.203	3.4
O=C(C=CC[N+](=O)[O-])CC1CC1 + water (O) = O=[N+]([O-])CC=CC(O)(O)CC1CC1	hydration of the carbonyl group	-0.225	0.285	-4.8
C#Cc1nc(C=O)cs1 + water (O) = C#Cc1nc(C(O)O)cs1	hydration of the carbonyl group	-0.209	0.278	-4.7
NCC1NC1Cc1ccccc1 + chlorine (ClCl) = NCC1NC1(Cl)Cc1ccccc1 + hydrogen chloride (Cl)	chlorination of a saturated carbon	-1.321	-1.269	21.4
CS(=O)(=O)c1cccc(C=CCO)c1 + water (O) = CS(=O)(=O)c1cccc(CC(O)CO)c1	addition of water to the C=C bond	-0.475	0.049	-0.8
CC(C)(C)c1ccc2ccc(S)nc2c1 + chlorine (ClCl) = CC(C)(CCl)c1ccc2ccc(S)nc2c1 + hydrogen chloride (Cl)	chlorination of a saturated carbon	-1.224	-1.193	20.2
COC(=O)c1cccc(C(=O)OCSC)c1 + nitric acid (O[N+](=O)[O-]) = COC(=O)c1ccc([N+](=O)[O-])c(C(=O)OCSC)c1 + water (O)	nitration of the aromatic ring with nitric acid	-1.005	-0.942	15.9
OC(C=CCCl)C1CCC1 + hydrogen bromide (Br) = OC(C(Br)CCCl)C1CCC1	addition of hydrogen bromide to the C=C bond	-0.840	-0.330	5.6